Calculated conformers (isolated molecules, atoms numbered as in the SMILES, hydrogens last, ±0.1 kcal/mol):

**O/N=C\c1nnsc1Cl**

{"conformer": "1", "shape": "H10-O1-N2-C3 0°; N2-C3-C4-N5 0°; hydrogen bond O1-H···N5 1.83 Å", "relative_energy_kcal_per_mol": 0.00}
{"conformer": "2", "shape": "H10-O1-N2-C3 178°; N2-C3-C4-N5 -132°", "relative_energy_kcal_per_mol": 0.71}
{"conformer": "3", "shape": "H10-O1-N2-C3 -180°; N2-C3-C4-N5 0°", "relative_energy_kcal_per_mol": 1.78}

**CCc1cncc(S)c1**

{"conformer": "1", "shape": "C1-C2-C3-C4 -97°; C6-C7-S8-H17 2°", "relative_energy_kcal_per_mol": 0.00}
{"conformer": "2", "shape": "C1-C2-C3-C4 -99°; C6-C7-S8-H17 174°", "relative_energy_kcal_per_mol": 0.43}
{"conformer": "3", "shape": "C1-C2-C3-C4 -90°; C6-C7-S8-H17 -92°", "relative_energy_kcal_per_mol": 0.77}

**C[S@](=O)c1cc(C(C)(C)C)no1**

{"conformer": "1", "shape": "C1-S2-C4-C5 118°; C5-C6-C7-C8 -179°", "relative_energy_kcal_per_mol": 0.00}
{"conformer": "2", "shape": "C1-S2-C4-C5 121°; C5-C6-C7-C8 -130°", "relative_energy_kcal_per_mol": 0.79}
{"conformer": "3", "shape": "C1-S2-C4-C5 -140°; C5-C6-C7-C8 10°", "relative_energy_kcal_per_mol": 2.30}